Conformers (computed, gas phase, atoms numbered as in the SMILES, hydrogens last, from a machine-learned potential, ±0.4 kJ/mol):

**C[C@@H]1CC[C@@H]2[C@@H](CCN2CN)O[C@H]1N**

{"conformer": "1", "shape": "C8-N9-C10-N11 -66°; N9-C10-N11-H31 -68°; O12-C13-N14-H34 63°", "relative_energy_kj_per_mol": 0.0}
{"conformer": "2", "shape": "C8-N9-C10-N11 -66°; N9-C10-N11-H31 66°; O12-C13-N14-H34 -57°", "relative_energy_kj_per_mol": 4.8}
{"conformer": "3", "shape": "C8-N9-C10-N11 64°; N9-C10-N11-H31 88°; O12-C13-N14-H34 60°", "relative_energy_kj_per_mol": 8.6}
{"conformer": "4", "shape": "C8-N9-C10-N11 67°; N9-C10-N11-H31 -175°; O12-C13-N14-H34 -55°", "relative_energy_kj_per_mol": 9.6}
{"conformer": "5", "shape": "C8-N9-C10-N11 63°; N9-C10-N11-H31 -81°; O12-C13-N14-H34 63°", "relative_energy_kj_per_mol": 10.1}

**C[C@@H]1CC[C@@H]2[C@H](CCN2CN)O[C@H]1N**

{"conformer": "1", "shape": "C8-N9-C10-N11 -66°; N9-C10-N11-H31 -52°; O12-C13-N14-H34 -51°", "relative_energy_kj_per_mol": 0.0}
{"conformer": "2", "shape": "C8-N9-C10-N11 66°; N9-C10-N11-H31 -60°; O12-C13-N14-H34 68°", "relative_energy_kj_per_mol": 0.3}
{"conformer": "3", "shape": "C8-N9-C10-N11 66°; N9-C10-N11-H31 155°; O12-C13-N14-H34 68°", "relative_energy_kj_per_mol": 5.2}
{"conformer": "4", "shape": "C8-N9-C10-N11 -66°; N9-C10-N11-H31 -51°; O12-C13-N14-H34 172°", "relative_energy_kj_per_mol": 5.8}
{"conformer": "5", "shape": "C8-N9-C10-N11 -163°; N9-C10-N11-H31 63°; O12-C13-N14-H34 -50°", "relative_energy_kj_per_mol": 8.3}

**C[C@@H]1CC[C@H]2[C@@H](CCN2CN)O[C@@H]1N**

{"conformer": "1", "shape": "C8-N9-C10-N11 68°; N9-C10-N11-H31 52°; O12-C13-N14-H34 62°", "relative_energy_kj_per_mol": 0.0}
{"conformer": "2", "shape": "C8-N9-C10-N11 66°; N9-C10-N11-H31 53°; O12-C13-N14-H34 -69°", "relative_energy_kj_per_mol": 2.5}
{"conformer": "3", "shape": "C8-N9-C10-N11 66°; N9-C10-N11-H31 -175°; O12-C13-N14-H34 62°", "relative_energy_kj_per_mol": 3.9}
{"conformer": "4", "shape": "C8-N9-C10-N11 -65°; N9-C10-N11-H31 -157°; O12-C13-N14-H34 63°", "relative_energy_kj_per_mol": 5.4}
{"conformer": "5", "shape": "C8-N9-C10-N11 -65°; N9-C10-N11-H31 -150°; O12-C13-N14-H34 55°", "relative_energy_kj_per_mol": 7.6}